## Computed conformers (isolated molecules, atoms numbered as in the SMILES, hydrogens last, from a machine-learned potential, ±0.1 kcal/mol)

### O=[N+]([O-])[C@@]1(NO)[C@@H]2C[C@@H](F)SCS[C@H]2[C@@H]1OCc1cnc[nH]1

| conformer | shape | energy above the lowest (kcal/mol) |
| --- | --- | --- |
| 1 | O1-N2-C4-N5 133°; N2-C4-N5-O6 -59°; C4-N5-O6-H24 -103°; C14-C15-O16-C17 166°; C15-O16-C17-C18 -61°; hydrogen bond N22-H···O1 2.15 Å | 0.00 |
| 2 | O1-N2-C4-N5 169°; N2-C4-N5-O6 -66°; C4-N5-O6-H24 -96°; C14-C15-O16-C17 143°; C15-O16-C17-C18 49°; hydrogen bond O6-H···O16 2.27 Å; hydrogen bond N22-H···O6 2.05 Å | 0.35 |
| 3 | O1-N2-C4-N5 -51°; N2-C4-N5-O6 -59°; C4-N5-O6-H24 -100°; C14-C15-O16-C17 160°; C15-O16-C17-C18 -66° | 0.69 |
| 4 | O1-N2-C4-N5 -46°; N2-C4-N5-O6 -57°; C4-N5-O6-H24 -89°; C14-C15-O16-C17 71°; C15-O16-C17-C18 175°; hydrogen bond O6-H···O16 2.15 Å | 1.87 |

### O=[N+]([O-])[C@@]1(NO)[C@@H]2C[C@H](F)SCS[C@H]2[C@H]1OCc1cnc[nH]1

| conformer | shape | energy above the lowest (kcal/mol) |
| --- | --- | --- |
| 1 | O1-N2-C4-N5 51°; N2-C4-N5-O6 54°; C4-N5-O6-H24 130°; C14-C15-O16-C17 -109°; C15-O16-C17-C18 -64°; hydrogen bond N22-H···O1 2.21 Å | 0.00 |
| 2 | O1-N2-C4-N5 -129°; N2-C4-N5-O6 55°; C4-N5-O6-H24 129°; C14-C15-O16-C17 -155°; C15-O16-C17-C18 -155°; hydrogen bond N22-H···O3 2.16 Å | 1.03 |
| 3 | O1-N2-C4-N5 -128°; N2-C4-N5-O6 55°; C4-N5-O6-H24 125°; C14-C15-O16-C17 -157°; C15-O16-C17-C18 -154°; hydrogen bond N22-H···O3 2.18 Å | 2.07 |
| 4 | O1-N2-C4-N5 -127°; N2-C4-N5-O6 55°; C4-N5-O6-H24 131°; C14-C15-O16-C17 -154°; C15-O16-C17-C18 169° | 2.96 |
| 5 | O1-N2-C4-N5 88°; N2-C4-N5-O6 -58°; C4-N5-O6-H24 -124°; C14-C15-O16-C17 -105°; C15-O16-C17-C18 -62°; hydrogen bond N22-H···O1 2.10 Å | 3.45 |

### OCCC(O)=S

| conformer | shape | energy above the lowest (kcal/mol) |
| --- | --- | --- |
| 1 | H7-O1-C2-C3 -71°; O1-C2-C3-C4 69°; C2-C3-C4-O5 178°; C3-C4-O5-H12 180° | 0.00 |
| 2 | H7-O1-C2-C3 161°; O1-C2-C3-C4 -70°; C2-C3-C4-O5 148°; C3-C4-O5-H12 177° | 2.52 |
| 3 | H7-O1-C2-C3 -70°; O1-C2-C3-C4 -179°; C2-C3-C4-O5 80°; C3-C4-O5-H12 -177° | 2.95 |
| 4 | H7-O1-C2-C3 -59°; O1-C2-C3-C4 -57°; C2-C3-C4-O5 102°; C3-C4-O5-H12 -177° | 2.97 |
| 5 | H7-O1-C2-C3 69°; O1-C2-C3-C4 179°; C2-C3-C4-O5 75°; C3-C4-O5-H12 -178° | 3.15 |

### COC[C@@H]1CC[C@@H](C)C1

| conformer | shape | energy above the lowest (kcal/mol) |
| --- | --- | --- |
| 1 | C1-O2-C3-C4 -179°; O2-C3-C4-C5 63° | 0.00 |
| 2 | C1-O2-C3-C4 -180°; O2-C3-C4-C5 -62° | 0.33 |
| 3 | C1-O2-C3-C4 -179°; O2-C3-C4-C5 -178° | 0.49 |

### CC(=O)CC[C@@H](O)[C@@H](O)CF

| conformer | shape | energy above the lowest (kcal/mol) |
| --- | --- | --- |
| 1 | C1-C2-C4-C5 167°; C2-C4-C5-C6 68°; C4-C5-C6-O7 -84°; C5-C6-O7-H20 39°; C5-C6-C8-O9 51°; hydrogen bond O7-H···O3 1.82 Å | 0.00 |
| 2 | C1-C2-C4-C5 -166°; C2-C4-C5-C6 -75°; C4-C5-C6-O7 81°; C5-C6-O7-H20 -30°; C5-C6-C8-O9 59°; hydrogen bond O7-H···O3 1.82 Å | 0.33 |
| 3 | C1-C2-C4-C5 175°; C2-C4-C5-C6 178°; C4-C5-C6-O7 63°; C5-C6-O7-H20 173°; C5-C6-C8-O9 -178°; hydrogen bond O7-H···O9 2.23 Å | 0.97 |
| 4 | C1-C2-C4-C5 93°; C2-C4-C5-C6 52°; C4-C5-C6-O7 46°; C5-C6-O7-H20 -76°; C5-C6-C8-O9 52°; hydrogen bond O7-H···O3 2.05 Å | 1.20 |
| 5 | C1-C2-C4-C5 160°; C2-C4-C5-C6 -61°; C4-C5-C6-O7 178°; C5-C6-O7-H20 -56°; C5-C6-C8-O9 72° | 2.62 |

### CC(C)[C@@H]1C(=O)N[C@@H]1N

| conformer | shape | energy above the lowest (kcal/mol) |
| --- | --- | --- |
| 1 | C1-C2-C4-C5 -62°; N7-C8-N9-H20 -44° | 0.00 |
| 2 | C1-C2-C4-C5 -62°; N7-C8-N9-H20 173° | 0.55 |
| 3 | C1-C2-C4-C5 29°; N7-C8-N9-H20 169° | 1.87 |
| 4 | C1-C2-C4-C5 175°; N7-C8-N9-H20 -38° | 2.11 |
| 5 | C1-C2-C4-C5 175°; N7-C8-N9-H20 75° | 2.99 |